**Calculated conformers (gas phase, atoms numbered as in the SMILES, hydrogens last, machine-learned potential, ±0.004 eV)**

C=C/C=C(/C(=O)C#N)c1cccs1

| conformer | shape | ΔE (eV) |
| --- | --- | --- |
| 1 | C1-C2-C3-C4 175°; C3-C4-C5-O6 -173°; C3-C4-C9-C10 -42° | 0.000 |
| 2 | C1-C2-C3-C4 180°; C3-C4-C5-O6 179°; C3-C4-C9-C10 91° | 0.039 |
| 3 | C1-C2-C3-C4 27°; C3-C4-C5-O6 178°; C3-C4-C9-C10 -119° | 0.196 |
| 4 | C1-C2-C3-C4 23°; C3-C4-C5-O6 9°; C3-C4-C9-C10 -111° | 0.239 |

C=C/C=C(/C(=O)C(=C)C)C1CC1

| conformer | shape | ΔE (eV) |
| --- | --- | --- |
| 1 | C1-C2-C3-C4 -178°; C3-C4-C5-O6 -144°; C4-C5-C7-C8 31°; C3-C4-C10-C11 -58° | 0.000 |
| 2 | C1-C2-C3-C4 -178°; C3-C4-C5-O6 37°; C4-C5-C7-C8 29°; C3-C4-C10-C11 -134° | 0.039 |
| 3 | C1-C2-C3-C4 178°; C3-C4-C5-O6 -35°; C4-C5-C7-C8 154°; C3-C4-C10-C11 137° | 0.107 |

C=C/C=C(/C(=O)C(=C)C)c1ccc(C)cc1

| conformer | shape | ΔE (eV) |
| --- | --- | --- |
| 1 | C1-C2-C3-C4 178°; C3-C4-C5-O6 -138°; C4-C5-C7-C8 27°; C3-C4-C10-C11 122° | 0.000 |
| 2 | C1-C2-C3-C4 -178°; C3-C4-C5-O6 137°; C4-C5-C7-C8 -27°; C3-C4-C10-C11 58° | 0.000 |
| 3 | C1-C2-C3-C4 176°; C3-C4-C5-O6 -38°; C4-C5-C7-C8 -23°; C3-C4-C10-C11 -49° | 0.006 |
| 4 | C1-C2-C3-C4 175°; C3-C4-C5-O6 -37°; C4-C5-C7-C8 -23°; C3-C4-C10-C11 -50° | 0.006 |